Conformers (computed, isolated molecules, atoms numbered as in the SMILES, hydrogens last, ±0.1 kcal/mol)

**CC(C)COCOCCC(=O)O**

conformer: shape | relative energy (kcal/mol)
- 1: C1-C2-C4-O5 175°; C2-C4-O5-C6 175°; C4-O5-C6-O7 66°; O5-C6-O7-C8 64°; C6-O7-C8-C9 166° | 0.00
- 2: C1-C2-C4-O5 -63°; C2-C4-O5-C6 174°; C4-O5-C6-O7 -68°; O5-C6-O7-C8 -65°; C6-O7-C8-C9 -168° | 0.17
- 3: C1-C2-C4-O5 172°; C2-C4-O5-C6 -176°; C4-O5-C6-O7 -71°; O5-C6-O7-C8 -84°; C6-O7-C8-C9 66° | 0.39
- 4: C1-C2-C4-O5 -65°; C2-C4-O5-C6 175°; C4-O5-C6-O7 -73°; O5-C6-O7-C8 -65°; C6-O7-C8-C9 176°; hydrogen bond O12-H···O7 1.82 Å | 1.05
- 5: C1-C2-C4-O5 60°; C2-C4-O5-C6 -177°; C4-O5-C6-O7 -66°; O5-C6-O7-C8 -64°; C6-O7-C8-C9 -82° | 1.66

**CC(C)COCOCN**

- 1: C1-C2-C4-O5 -62°; C2-C4-O5-C6 -176°; C4-O5-C6-O7 -69°; O5-C6-O7-C8 -70°; C6-O7-C8-N9 85° | 0.00
- 2: C1-C2-C4-O5 61°; C2-C4-O5-C6 -178°; C4-O5-C6-O7 -67°; O5-C6-O7-C8 -68°; C6-O7-C8-N9 -177° | 0.47
- 3: C1-C2-C4-O5 61°; C2-C4-O5-C6 176°; C4-O5-C6-O7 -69°; O5-C6-O7-C8 -67°; C6-O7-C8-N9 -175° | 0.63
- 4: C1-C2-C4-O5 178°; C2-C4-O5-C6 -97°; C4-O5-C6-O7 69°; O5-C6-O7-C8 70°; C6-O7-C8-N9 175° | 1.20
- 5: C1-C2-C4-O5 61°; C2-C4-O5-C6 179°; C4-O5-C6-O7 177°; O5-C6-O7-C8 67°; C6-O7-C8-N9 173° | 2.78